## Enthalpies of isomers, computed (isolated molecules, 298.15 K)

### C11H19ClN2O3S (±1.2 kJ/mol)

isomer	enthalpy above the lowest of these (kJ/mol)
CCO[C@@H]1[C@@H](NC(C)=O)CO[C@]2(Cl)S[C@]12N(C)C	3
CCO[C@@H]1[C@H](NC(C)=O)CO[C@@]2(Cl)S[C@@]12N(C)C	2
CCO[C@@H]1[C@@H](NC(C)=O)CO[C@@]2(Cl)S[C@@]12N(C)C	0

### C3H7O2P (±0.7 kJ/mol)

isomer	enthalpy above the lowest of these (kJ/mol)
OC[P@@H][C@@H]1CO1	1
OC[P@@H][C@H]1CO1	0

### C12H21N7O (±4 kJ/mol)

isomer	enthalpy above the lowest of these (kJ/mol)
NNC#Cc1nnn(CCCN2CC[C@@H](CCO)C2)n1	186
ONc1[nH]nnc1/C=N/[C@@H]1CNCC[C@@H]2NCCC[C@@H]21	67
CC(C)[C@@]12CCCN[C@H](C(=O)c3nnn[nH]3)N[C@@H]1NC2	0